# Electron affinities of radicals (computed, isolated molecules, 298.15 K, machine-learned potential, ±0.5 kcal/mol)

radical	anion	electron affinity (kcal/mol)
[O]C(=O)n1cccn1	O=C([O-])n1cccn1	97.1
[O]C(=O)n1ccnn1	O=C([O-])n1ccnn1	106.9
[O]C(=O)n1cnc(O)n1	O=C([O-])n1cnc(O)n1	106.1
[O]c1ncn(C(=O)O)n1	O=C(O)n1cnc([O-])n1	79.0
[O]C(=O)n1cncn1	O=C([O-])n1cncn1	105.7
[O]C(=O)n1nccn1	O=C([O-])n1nccn1	99.7
O=C([S])C1CCCCC1	O=C([S-])C1CCCCC1	66.6
O=C(S)[C]1CCCCC1	O=C(S)[C-]1CCCCC1	44.0
O=C([S])c1ncno1	O=C([S-])c1ncno1	80.3
O=C[C](S)c1ccoc1	O=C[C-](S)c1ccoc1	48.1
O=CC([S])c1ccoc1	O=CC([S-])c1ccoc1	65.2
[O]B(O)C1(C=O)CS1	O=CC1(B([O-])O)CS1	83.1
[O]C1(C=O)CCCCO1	O=CC1([O-])CCCCO1	64.6
[O]C1(C=O)CCOC1	O=CC1([O-])CCOC1	63.0